# Molecules in contact, calculated (gas phase, best geometry found, against the relaxed molecules far apart, ±0.4 kJ/mol)

pair                                          energy gained on contact (kJ/mol)  closest contact
O=C[O-] (formate) with F (hydrogen fluoride)  118.7                              O···H 1.39 Å